## Calculated geometry and vibrations (isolated molecules, Å, at the energy minimum)

### O=C(N[C@@H]1CC[C@@H]2N[C@@H]2C1)c1ccnnc1, C11H14N4O

Frequencies (harmonic, cm-1): 23, 34, 52, 62, 118, 153, 182, 239, 275, 342, 360, 373, 380, 395, 421, 430, 479, 531, 547, 659, 670, 712, 742, 774, 784, 797, 849, 887, 891, 895, 925, 946, 966, 978, 1001, 1008, 1015, 1037, 1071, 1093, 1104, 1111, 1133, 1155, 1165, 1172, 1185, 1190, 1224, 1260, 1268, 1296, 1302, 1319, 1344, 1350, 1375, 1388, 1394, 1414, 1417, 1469, 1487, 1487, 1491, 1502, 1555, 1592, 1634, 1733, 3033, 3039, 3042, 3058, 3080, 3094, 3102, 3144, 3157, 3174, 3198, 3219, 3525, 3645
Zero-point energy: 156.0 kcal/mol
Entropy at 298.15 K (vibrations below 60 cm^-1 counted as 60): 490.6 J/(mol K)
Rotational constants (GHz): 1.691, 0.218, 0.211

30
C11H14N4O
H 1.336 0.895 1.938
H 1.103 -2.945 -0.554
C -1.839 2.140 2.438
C -2.528 1.357 1.383
H 1.870 -0.408 -3.921
H -3.450 1.772 0.998
C 1.552 -2.719 -1.513
C 0.643 -0.319 -1.543
N -2.552 0.906 2.788
N 0.479 -0.330 -0.202
H -1.946 -0.569 0.681
H -0.069 2.126 3.630
H -2.301 3.075 2.732
C -1.752 0.475 0.429
H -2.088 0.639 -0.595
N 2.797 -3.587 -3.239
H 3.154 -2.386 -4.846
C 1.399 -1.475 -2.128
C -0.244 0.723 0.492
H -0.055 -0.049 2.489
N 2.223 -3.737 -2.048
H 0.085 2.972 2.096
H -0.020 1.652 -0.037
H 0.878 -1.076 0.340
C 1.971 -1.335 -3.375
C -0.340 2.086 2.574
O 0.226 0.576 -2.260
C 0.247 0.837 1.926
C 2.668 -2.427 -3.881
H -3.446 1.129 3.208

### Fc1ccc(/C=C\[C@@H]2C[C@H]2C2CCC2)cc1, C15H17F

Frequencies (harmonic, cm-1): 21, 35, 58, 62, 103, 130, 158, 175, 249, 295, 317, 324, 382, 414, 426, 435, 460, 496, 560, 622, 633, 666, 717, 743, 760, 779, 786, 831, 846, 860, 883, 897, 903, 918, 937, 952, 962, 970, 982, 984, 1002, 1034, 1049, 1058, 1078, 1111, 1116, 1122, 1148, 1177, 1203, 1218, 1220, 1223, 1251, 1256, 1260, 1264, 1271, 1274, 1287, 1306, 1318, 1331, 1352, 1430, 1441, 1467, 1481, 1490, 1501, 1518, 1552, 1633, 1655, 1689, 3036, 3049, 3056, 3069, 3107, 3116, 3132, 3135, 3137, 3139, 3162, 3168, 3182, 3198, 3213, 3215, 3227
Zero-point energy: 175.6 kcal/mol
Entropy at 298.15 K (vibrations below 60 cm^-1 counted as 60): 506.6 J/(mol K)
Rotational constants (GHz): 0.850, 0.267, 0.214

33
C15H17F
H 0.791 -0.947 0.464
H -0.189 -0.897 -4.149
H -2.663 -0.575 -3.985
H 2.570 2.263 1.537
C -0.694 -1.562 -3.448
C -1.610 -0.263 -2.002
C -0.213 1.424 4.409
C 0.978 -0.555 -1.695
H -0.526 -2.593 -3.751
C 1.450 -0.481 -0.257
H -1.349 0.748 -2.318
C -0.353 -1.166 -1.991
H -0.519 -2.020 -1.329
C 2.182 0.707 0.212
H 1.826 1.851 3.926
F -2.485 0.921 4.726
C -1.630 0.824 2.541
C 1.884 1.465 1.279
C 0.721 1.311 2.167
C -2.143 -1.099 -3.186
C 2.119 -1.412 -1.238
C 0.860 1.559 3.537
H 1.238 0.299 -2.311
H 3.117 -1.151 -1.561
H 1.935 -2.471 -1.126
C -1.440 1.052 3.891
C -0.544 0.959 1.684
H -0.110 1.603 5.469
H -2.212 -0.210 -1.096
H -2.610 0.558 2.175
H -2.764 -1.923 -2.838
H 3.067 0.970 -0.358
H -0.687 0.812 0.623